Computed positions (Å) and forces (kcal/mol/Å, ±0.2), a distorted molecule. Atoms in the order of the SMILES, hydrogens last

# C[S@](=O)[C@H]1C(=O)OC[C@@H]1C1CC1

Energy above the relaxed shape: 151.3 kcal/mol

Positions:
C1 -2.617 -2.118 0.646
S2 -1.352 -1.934 -0.394
O3 0.014 -2.956 -0.042
C4 -0.572 -0.190 0.374
C5 -0.390 -0.547 1.909
O6 -0.983 -0.312 2.774
O7 0.941 -0.503 1.993
C8 1.536 -0.537 0.772
C9 0.694 0.049 -0.351
C10 0.894 1.590 -0.491
C11 0.366 2.257 -1.727
C12 1.770 2.040 -1.541
H13 -3.191 -3.017 0.336
H14 -3.329 -1.507 0.614
H15 -2.266 -2.340 1.647
H16 -1.487 0.421 0.027
H17 2.525 0.043 0.668
H18 1.852 -1.672 0.638
H19 0.841 -0.491 -1.163
H20 0.641 2.126 0.613
H21 -0.224 1.421 -2.544
H22 -0.056 3.208 -1.754
H23 2.302 3.068 -1.232
H24 2.268 1.398 -2.144

Forces:
C1 53.7 -172.9 61.5
S2 178.1 -5.1 -33.7
O3 -107.9 58.0 -15.6
C4 -134.4 -57.1 -53.4
C5 200.9 35.6 -291.9
O6 -230.8 34.0 273.2
O7 33.0 -3.8 35.5
C8 133.7 -54.3 -56.7
C9 -24.0 71.2 128.7
C10 -56.8 -24.5 86.8
C11 -78.8 -101.0 -67.9
C12 60.9 132.3 49.6
H13 17.0 -2.2 0.9
H14 -118.2 140.9 -5.7
H15 -3.4 5.5 7.0
H16 33.6 -8.6 29.3
H17 -28.9 -15.9 29.6
H18 -18.5 53.8 -11.9
H19 9.5 -50.0 -92.6
H20 31.3 -27.2 -74.4
H21 40.1 62.1 56.5
H22 -13.5 29.6 4.2
H23 -15.4 -59.0 -25.9
H24 38.8 -41.5 -33.1